Computed forces (±0.9 kJ/mol/Å), one bond to hydrogen stretched or pressed. Atoms in the order of the SMILES, hydrogens last

molecule            bond    relaxed length (Å)  length (Å)  force on H, away from its neighbour (kJ/mol/Å)  energy above the relaxed shape (kJ/mol)
C/C=C\C=O           C3–H10  1.083               0.996       375.4                                           15.0
CC#C/C=C\[C@H]1CO1  C1–H10  1.089               1.197       -255.6                                          15.5